**Computed vibrations (isolated molecules, harmonic)**

NC(=O)[C@H]1C=C(c2ccc([N+](=O)[O-])cc2)C1, C11H10N2O3

Vibrational wavenumbers, cm⁻¹: 34, 35, 43, 59, 87, 101, 203, 215, 237, 254, 265, 323, 409, 417, 432, 450, 523, 530, 543, 569, 588, 638, 698, 729, 752, 758, 788, 850, 864, 867, 880, 921, 952, 976, 988, 998, 1027, 1032, 1074, 1089, 1119, 1120, 1134, 1196, 1201, 1210, 1257, 1299, 1321, 1335, 1346, 1376, 1384, 1441, 1480, 1530, 1583, 1618, 1637, 1650, 1663, 1767, 3061, 3108, 3120, 3192, 3193, 3194, 3236, 3236, 3601, 3740
Zero-point energy: 518 kJ/mol
Entropy at 298.15 K (vibrations below 60 cm^-1 counted as 60): 503.3 J/(mol K)
Rotational constants (GHz): 2.075, 0.190, 0.183

NC(=O)[C@H]1C=C(c2ccncc2)C1, C10H10N2O

Vibrational wavenumbers, cm⁻¹: 38, 45, 51, 122, 144, 222, 238, 292, 322, 382, 394, 441, 498, 540, 571, 589, 675, 698, 746, 752, 779, 837, 872, 883, 923, 952, 977, 982, 1005, 1006, 1026, 1079, 1087, 1089, 1105, 1120, 1201, 1207, 1238, 1249, 1265, 1309, 1324, 1366, 1376, 1444, 1480, 1527, 1598, 1618, 1636, 1669, 1766, 3062, 3109, 3120, 3174, 3176, 3194, 3196, 3198, 3602, 3741
Zero-point energy: 480 kJ/mol
Entropy at 298.15 K (vibrations below 60 cm^-1 counted as 60): 446.3 J/(mol K)
Rotational constants (GHz): 2.625, 0.360, 0.343

NC1=C[C@H](O)C1, C4H7NO

Vibrational wavenumbers, cm⁻¹: 130, 306, 326, 354, 452, 464, 487, 540, 688, 780, 824, 946, 985, 1013, 1074, 1090, 1116, 1198, 1239, 1277, 1284, 1396, 1431, 1482, 1643, 1706, 3046, 3088, 3108, 3213, 3583, 3694, 3820
Zero-point energy: 286 kJ/mol
Entropy at 298.15 K (vibrations below 60 cm^-1 counted as 60): 320.1 J/(mol K)
Rotational constants (GHz): 9.875, 2.410, 2.140

NC1=C[C@H](S)C1, C4H7NS

Vibrational wavenumbers, cm⁻¹: 111, 229, 263, 325, 372, 410, 463, 584, 605, 720, 778, 886, 922, 967, 1010, 1032, 1086, 1117, 1181, 1231, 1260, 1295, 1394, 1480, 1642, 1708, 2693, 3054, 3070, 3111, 3220, 3572, 3679
Zero-point energy: 272 kJ/mol
Entropy at 298.15 K (vibrations below 60 cm^-1 counted as 60): 335.0 J/(mol K)
Rotational constants (GHz): 8.794, 1.557, 1.467

NC1=C[C@H](c2ccc(C(F)(F)F)cc2)C1, C11H10F3N

Vibrational wavenumbers, cm⁻¹: 9, 29, 60, 73, 156, 162, 238, 270, 278, 315, 376, 402, 411, 429, 446, 464, 534, 583, 594, 612, 634, 646, 698, 746, 759, 790, 813, 854, 858, 922, 947, 976, 994, 1002, 1016, 1037, 1084, 1090, 1111, 1125, 1173, 1190, 1201, 1203, 1230, 1234, 1258, 1309, 1338, 1359, 1372, 1396, 1450, 1479, 1557, 1628, 1643, 1667, 1713, 3048, 3050, 3104, 3178, 3179, 3204, 3207, 3211, 3568, 3674
Zero-point energy: 499 kJ/mol
Entropy at 298.15 K (vibrations below 60 cm^-1 counted as 60): 478.2 J/(mol K)
Rotational constants (GHz): 1.852, 0.242, 0.230

N[C@H]1C=C(C(=O)O)C1, C5H7NO2

Vibrational wavenumbers, cm⁻¹: 68, 100, 155, 274, 311, 370, 397, 490, 545, 587, 687, 751, 790, 844, 890, 928, 954, 1011, 1083, 1108, 1137, 1191, 1205, 1236, 1252, 1303, 1408, 1420, 1482, 1649, 1660, 1799, 3063, 3069, 3122, 3218, 3501, 3592, 3777
Zero-point energy: 314 kJ/mol
Entropy at 298.15 K (vibrations below 60 cm^-1 counted as 60): 364.9 J/(mol K)
Rotational constants (GHz): 5.425, 1.190, 1.029